Relaxed molecules, computed positions (Å). Atoms in the order of the SMILES, hydrogens last

# CC(C)CSSCC(=O)O

22
CC(C)CSSCC(=O)O
C 0.748 2.155 -1.675
C 0.046 1.413 -0.547
C -1.032 2.280 0.093
C -0.587 0.113 -1.024
S 0.580 -1.154 -1.612
S 1.863 -1.438 -0.065
C 1.069 -2.726 0.911
C -0.068 -2.258 1.786
O -0.477 -1.136 1.903
O -0.592 -3.304 2.457
H 1.222 3.063 -1.303
H 1.512 1.537 -2.144
H 0.028 2.444 -2.445
H 0.776 1.154 0.223
H -0.607 3.213 0.463
H -1.808 2.532 -0.633
H -1.502 1.764 0.931
H -1.215 0.292 -1.903
H -1.204 -0.321 -0.241
H 0.712 -3.523 0.262
H 1.840 -3.153 1.556
H -1.306 -2.948 3.005

# C=C(CO/C=C/C1CC1)CC(=O)O

C5=C6 E: O4 and C7 on opposite sides

27
C=C(CO/C=C/C1CC1)CC(=O)O
C 0.173 3.591 0.375
C 0.440 2.491 -0.327
C 0.039 1.138 0.170
O 1.182 0.294 0.109
C 0.988 -0.988 0.515
C -0.143 -1.545 0.956
C -0.205 -2.957 1.375
C -1.107 -3.347 2.518
C -1.460 -3.752 1.116
C 1.150 2.547 -1.645
C 0.306 2.085 -2.805
O -0.843 1.734 -2.758
O 1.010 2.115 -3.955
H -0.314 3.534 1.339
H 0.428 4.573 0.001
H -0.751 0.722 -0.461
H -0.324 1.202 1.199
H 1.908 -1.552 0.444
H -1.060 -0.973 1.022
H 0.726 -3.502 1.297
H -1.686 -2.559 2.975
H -0.762 -4.111 3.199
H -1.353 -4.791 0.845
H -2.276 -3.236 0.633
H 2.041 1.917 -1.627
H 1.485 3.562 -1.865
H 0.408 1.810 -4.647

# CC#CCCCP(C)C

24
CC#CCCCP(C)C
C 1.145 3.578 1.405
C 0.388 2.359 1.682
C -0.245 1.360 1.920
C -0.994 0.130 2.179
C -0.585 -1.015 1.248
C -0.874 -0.712 -0.217
P -0.395 -2.092 -1.340
C 1.427 -1.850 -1.356
C -0.797 -1.291 -2.944
H 1.711 3.481 0.480
H 1.846 3.789 2.210
H 0.478 4.432 1.303
H -2.062 0.328 2.061
H -0.841 -0.170 3.217
H 0.479 -1.215 1.387
H -1.122 -1.918 1.545
H -1.947 -0.547 -0.349
H -0.365 0.208 -0.520
H 1.852 -2.149 -0.399
H 1.693 -0.810 -1.553
H 1.867 -2.482 -2.126
H -1.878 -1.200 -3.044
H -0.436 -1.912 -3.763
H -0.347 -0.300 -3.024